Conformers (calculated, gas phase, atoms numbered as in the SMILES, hydrogens last, from a machine-learned potential, ±0.4 kJ/mol)

C=C[C@@H](Cl)N/C=C/C

conformer,shape,ΔE (kJ/mol)
1,C1-C2-C3-Cl4 -139°; C2-C3-N5-C6 170°; C3-N5-C6-C7 -5°,0.0
2,C1-C2-C3-Cl4 -138°; C2-C3-N5-C6 170°; C3-N5-C6-C7 146°,0.1
3,C1-C2-C3-Cl4 -1°; C2-C3-N5-C6 170°; C3-N5-C6-C7 146°,2.6
4,C1-C2-C3-Cl4 4°; C2-C3-N5-C6 -59°; C3-N5-C6-C7 -147°,5.0
5,C1-C2-C3-Cl4 20°; C2-C3-N5-C6 -61°; C3-N5-C6-C7 4°,9.9

C=C[C@@H](Cl)N/C=C/C#CC

conformer,shape,ΔE (kJ/mol)
1,C1-C2-C3-Cl4 -138°; C2-C3-N5-C6 167°; C3-N5-C6-C7 152°,0.0
2,C1-C2-C3-Cl4 112°; C2-C3-N5-C6 171°; C3-N5-C6-C7 -4°,1.3
3,C1-C2-C3-Cl4 -1°; C2-C3-N5-C6 168°; C3-N5-C6-C7 152°,2.1
4,C1-C2-C3-Cl4 4°; C2-C3-N5-C6 -58°; C3-N5-C6-C7 -153°,4.4
5,C1-C2-C3-Cl4 19°; C2-C3-N5-C6 -61°; C3-N5-C6-C7 6°,8.9

C=C[C@@H](Cl)N/C=C\C#CC

conformer,shape,ΔE (kJ/mol)
1,C1-C2-C3-Cl4 -137°; C2-C3-N5-C6 167°; C3-N5-C6-C7 156°,0.0
2,C1-C2-C3-Cl4 -137°; C2-C3-N5-C6 167°; C3-N5-C6-C7 156°,0.0
3,C1-C2-C3-Cl4 -2°; C2-C3-N5-C6 168°; C3-N5-C6-C7 155°,2.8
4,C1-C2-C3-Cl4 109°; C2-C3-N5-C6 171°; C3-N5-C6-C7 156°,3.1
5,C1-C2-C3-Cl4 4°; C2-C3-N5-C6 -57°; C3-N5-C6-C7 -157°,4.5

C=C[C@@H](Cl)N/C=C/C(=O)OC

conformer,shape,ΔE (kJ/mol)
1,C1-C2-C3-Cl4 -140°; C2-C3-N5-C6 167°; C3-N5-C6-C7 -7°; C6-C7-C8-O9 0°; C7-C8-O10-C11 179°,0.0
2,C1-C2-C3-Cl4 113°; C2-C3-N5-C6 169°; C3-N5-C6-C7 -4°; C6-C7-C8-O9 1°; C7-C8-O10-C11 180°,1.2
3,C1-C2-C3-Cl4 -138°; C2-C3-N5-C6 163°; C3-N5-C6-C7 159°; C6-C7-C8-O9 -1°; C7-C8-O10-C11 -180°,1.6
4,C1-C2-C3-Cl4 2°; C2-C3-N5-C6 -54°; C3-N5-C6-C7 -160°; C6-C7-C8-O9 1°; C7-C8-O10-C11 179°,5.9

C=C[C@@H](Cl)N/C=C\C(=O)OC

conformer,shape,ΔE (kJ/mol)
1,C1-C2-C3-Cl4 -1°; C2-C3-N5-C6 161°; C3-N5-C6-C7 164°; C6-C7-C8-O9 1°; C7-C8-O10-C11 180°; hydrogen bond N5-H···O9 1.98 Å,0.0
2,C1-C2-C3-Cl4 2°; C2-C3-N5-C6 -52°; C3-N5-C6-C7 -164°; C6-C7-C8-O9 0°; C7-C8-O10-C11 -179°; hydrogen bond N5-H···O9 1.96 Å,0.8
3,C1-C2-C3-Cl4 -142°; C2-C3-N5-C6 -61°; C3-N5-C6-C7 -166°; C6-C7-C8-O9 0°; C7-C8-O10-C11 -179°; hydrogen bond N5-H···O9 1.95 Å,1.3
4,C1-C2-C3-Cl4 115°; C2-C3-N5-C6 -53°; C3-N5-C6-C7 -168°; C6-C7-C8-O9 1°; C7-C8-O10-C11 -180°; hydrogen bond N5-H···O9 1.95 Å,5.7

C=C[C@@H](Cl)N/C=C/CC#N

conformer,shape,ΔE (kJ/mol)
1,C1-C2-C3-Cl4 -5°; C2-C3-N5-C6 169°; C3-N5-C6-C7 -6°; C6-C7-C8-C9 -1°,0.0
2,C1-C2-C3-Cl4 1°; C2-C3-N5-C6 -57°; C3-N5-C6-C7 -150°; C6-C7-C8-C9 0°,4.4
3,C1-C2-C3-Cl4 -142°; C2-C3-N5-C6 -64°; C3-N5-C6-C7 -157°; C6-C7-C8-C9 0°,5.8
4,C1-C2-C3-Cl4 3°; C2-C3-N5-C6 -58°; C3-N5-C6-C7 -150°; C6-C7-C8-C9 117°,6.2
5,C1-C2-C3-Cl4 19°; C2-C3-N5-C6 -62°; C3-N5-C6-C7 6°; C6-C7-C8-C9 3°,6.7